**Bond strengths (computed, gas phase, 298.15 K, some bonds left out, ±0.5 kcal/mol)**

OCCNCCc1ccccc1:

| bond | radicals formed | bond dissociation enthalpy (kcal/mol) |
| --- | --- | --- |
| C-C | [CH2]NCCO + [CH2]c1ccccc1 (benzyl radical) | 71.3 |
| C-C | [CH2]O + [CH2]NCCc1ccccc1 | 80.9 |
| C-N | [NH]CCO + [CH2]Cc1ccccc1 | 84.5 |
| C-N | [CH2]CO + [NH]CCc1ccccc1 | 85.9 |
| C-H | OCCNC[CH]c1ccccc1 + [H] (hydrogen atom) | 90.1 |
| C-H | OCCN[CH]Cc1ccccc1 + [H] (hydrogen atom) | 92.4 |
| C-H | OC[CH]NCCc1ccccc1 + [H] (hydrogen atom) | 92.9 |
| C-H | O[CH]CNCCc1ccccc1 + [H] (hydrogen atom) | 94.0 |
| N-H | OCC[N]CCc1ccccc1 + [H] (hydrogen atom) | 95.1 |
| C-O | [OH] (hydroxyl radical) + [CH2]CNCCc1ccccc1 | 96.7 |
| C-C | [CH2]CNCCO + [c]1ccccc1 (phenyl radical) | 103.9 |
| O-H | [O]CCNCCc1ccccc1 + [H] (hydrogen atom) | 105.3 |
| C-H | OCCNCCc1[c]cccc1 + [H] (hydrogen atom) | 112.5 |
| C-H | OCCNCCc1c[c]ccc1 + [H] (hydrogen atom) | 112.5 |
| C-H | OCCNCCc1cc[c]cc1 + [H] (hydrogen atom) | 113.0 |

CC(=O)c1cocc1O:

| bond | radicals formed | bond dissociation enthalpy (kcal/mol) |
| --- | --- | --- |
| O-H | CC(=O)c1cocc1[O] + [H] (hydrogen atom) | 87.2 |
| C-C | [CH3] (methyl radical) + O=[C]c1cocc1O | 88.2 |
| C-H | [CH2]C(=O)c1cocc1O + [H] (hydrogen atom) | 96.7 |
| C-C | C[C]=O (acetyl radical) + Oc1[c]coc1 | 111.6 |
| C-H | CC(=O)c1[c]occ1O + [H] (hydrogen atom) | 118.6 |
| C-O | CC(=O)c1[c]coc1 + [OH] (hydroxyl radical) | 119.2 |
| C-H | CC(=O)c1co[c]c1O + [H] (hydrogen atom) | 122.2 |

O=[N+]([O-])c1ccc(CF)[nH]1:

| bond | radicals formed | bond dissociation enthalpy (kcal/mol) |
| --- | --- | --- |
| C-H | O=[N+]([O-])c1ccc([CH]F)[nH]1 + [H] (hydrogen atom) | 85.7 |
| C-F | [CH2]c1ccc([N+](=O)[O-])[nH]1 + [F] (fluorine atom) | 95.0 |
| N-H | O=[N+]([O-])C1=CC=C(CF)[N]1 + [H] (hydrogen atom) | 97.2 |
| C-C | O=[N+]([O-])c1cc[c][nH]1 + [CH2]F | 111.3 |
| C-H | O=[N+]([O-])c1c[c]c(CF)[nH]1 + [H] (hydrogen atom) | 120.1 |
| C-H | O=[N+]([O-])c1[c]cc(CF)[nH]1 + [H] (hydrogen atom) | 121.8 |

C=Cc1cncc(C(C)(C)C)c1:

| bond | radicals formed | bond dissociation enthalpy (kcal/mol) |
| --- | --- | --- |
| C-C | C=Cc1cncc([C](C)C)c1 + [CH3] (methyl radical) | 76.1 |
| C-C | C=Cc1c[c]cnc1 + C[C](C)C (tert-butyl radical) | 98.9 |
| C-H | [CH2]C(C)(C)c1cncc(C=C)c1 + [H] (hydrogen atom) | 102.5 |
| C-H | C=[C]c1cncc(C(C)(C)C)c1 + [H] (hydrogen atom) | 103.7 |
| C-H | C=Cc1cn[c]c(C(C)(C)C)c1 + [H] (hydrogen atom) | 106.1 |
| C-H | C=Cc1[c]ncc(C(C)(C)C)c1 + [H] (hydrogen atom) | 106.2 |
| C-H | C=Cc1[c]c(C(C)(C)C)cnc1 + [H] (hydrogen atom) | 110.3 |
| C-H | [CH]=Cc1cncc(C(C)(C)C)c1 + [H] (hydrogen atom) | 110.9 |
| C-C | [CH]=C (vinyl radical) + CC(C)(C)c1c[c]cnc1 | 116.0 |